Computed enthalpies of homolysis (isolated molecules, 298.15 K, some bonds left out, ±0.5 kcal/mol)

**CN=C(C#N)CC1CC1**

{"bond": "C-C", "radicals_formed": "CN=[C]CC1CC1 + [C]#N", "enthalpy_of_homolysis_kcal_per_mol": 116.6}
{"bond": "C-H", "radicals_formed": "CN=C(C#N)CC1[CH]C1 + [H]", "enthalpy_of_homolysis_kcal_per_mol": 109.0}
{"bond": "C-H", "radicals_formed": "CN=C(C#N)C[C]1CC1 + [H]", "enthalpy_of_homolysis_kcal_per_mol": 106.9}
{"bond": "C-C", "radicals_formed": "[CH2]C(C#N)=NC + [CH]1CC1", "enthalpy_of_homolysis_kcal_per_mol": 88.7}
{"bond": "C-C", "radicals_formed": "CN=[C]C#N + [CH2]C1CC1", "enthalpy_of_homolysis_kcal_per_mol": 87.4}
{"bond": "C-H", "radicals_formed": "[CH2]N=C(C#N)CC1CC1 + [H]", "enthalpy_of_homolysis_kcal_per_mol": 85.5}
{"bond": "C-H", "radicals_formed": "CN=C(C#N)[CH]C1CC1 + [H]", "enthalpy_of_homolysis_kcal_per_mol": 85.2}
{"bond": "C-N", "radicals_formed": "[CH3] + [N]=C(C#N)CC1CC1", "enthalpy_of_homolysis_kcal_per_mol": 78.6}

**CN=C(C)Br**

{"bond": "C-H", "radicals_formed": "[CH2]C(Br)=NC + [H]", "enthalpy_of_homolysis_kcal_per_mol": 94.0}
{"bond": "C-C", "radicals_formed": "CN=[C]Br + [CH3]", "enthalpy_of_homolysis_kcal_per_mol": 92.6}
{"bond": "C-H", "radicals_formed": "[CH2]N=C(C)Br + [H]", "enthalpy_of_homolysis_kcal_per_mol": 89.5}
{"bond": "C-N", "radicals_formed": "[CH3] + CC(=[N])Br", "enthalpy_of_homolysis_kcal_per_mol": 78.1}
{"bond": "C-Br", "radicals_formed": "C[C]=NC + [Br]", "enthalpy_of_homolysis_kcal_per_mol": 73.0}

**CN=C(C)C(=O)OC**

{"bond": "C-H", "radicals_formed": "[CH2]OC(=O)C(C)=NC + [H]", "enthalpy_of_homolysis_kcal_per_mol": 99.1}
{"bond": "C-O", "radicals_formed": "CN=C(C)[C]=O + C[O]", "enthalpy_of_homolysis_kcal_per_mol": 96.7}
{"bond": "C-H", "radicals_formed": "[CH2]C(=NC)C(=O)OC + [H]", "enthalpy_of_homolysis_kcal_per_mol": 91.0}
{"bond": "C-C", "radicals_formed": "CN=[C]C(=O)OC + [CH3]", "enthalpy_of_homolysis_kcal_per_mol": 88.0}
{"bond": "C-C", "radicals_formed": "C[C]=NC + CO[C]=O", "enthalpy_of_homolysis_kcal_per_mol": 86.1}
{"bond": "C-H", "radicals_formed": "[CH2]N=C(C)C(=O)OC + [H]", "enthalpy_of_homolysis_kcal_per_mol": 84.7}
{"bond": "C-N", "radicals_formed": "[CH3] + COC(=O)C(C)=[N]", "enthalpy_of_homolysis_kcal_per_mol": 72.8}